**Enthalpies of isomers of C7H13NO2S, computed (gas phase, 298.15 K, ±0.009 eV)**

isomer: enthalpy above the lowest of these (eV)
- CS[C@H]1C[C@H](NC(C)=O)CO1: 0.008
- CS[C@H]1C[C@@H](NC(C)=O)CO1: 0.000